Calculated positions (Å) and forces (eV/Å, ±0.009), distorted molecules. Atoms in the order of the SMILES, hydrogens last

## COC(=O)C[C@@H](C)Br

Energy above the relaxed shape: 5.703 eV

atom x y z Fx Fy Fz
C1 2.592 0.899 -1.303 0.957 0.048 -3.683
O2 1.139 0.629 -1.479 2.243 0.083 1.469
C3 0.709 -0.141 -0.496 1.129 -2.666 4.993
O4 1.397 -0.771 0.420 -2.296 3.004 -4.475
C5 -0.788 -0.245 -0.533 1.030 3.568 -1.649
C6 -1.449 -1.120 0.333 -5.914 8.588 5.132
C7 -1.553 0.006 1.711 7.441 -8.276 4.521
Br8 -3.297 -1.524 0.326 -0.624 -0.578 -1.346
H9 2.785 1.769 -2.077 -0.247 -2.194 1.175
H10 2.910 1.325 -0.386 -0.569 -0.047 1.257
H11 3.215 -0.075 -1.500 -1.339 2.031 0.176
H12 -0.878 -0.888 -1.263 -0.133 -2.361 -6.077
H13 -1.296 0.719 -0.841 0.584 -1.204 0.650
H14 -0.992 -1.722 0.861 4.739 -6.830 3.767
H15 -0.303 0.311 2.025 -3.566 -1.063 -0.994
H16 -1.923 0.819 1.494 -4.083 8.069 -2.957
H17 -2.007 -0.308 2.731 0.647 -0.174 -1.958

## CN(C)[C@@H]1CC[C@@H]1c1ccc(F)cc1

Energy above the relaxed shape: 3.372 eV

atom x y z Fx Fy Fz
C1 0.119 -1.766 1.493 3.242 -0.715 0.571
N2 -0.891 -0.901 1.067 -3.741 1.076 1.802
C3 -2.117 -1.293 1.891 -1.966 1.124 -6.575
C4 -0.701 0.533 1.406 4.635 -3.937 -0.975
C5 -1.543 1.519 0.871 -6.847 3.731 0.842
C6 -0.414 2.331 0.348 -2.406 6.224 -1.742
C7 0.428 1.229 0.514 7.145 -4.931 0.918
C8 0.983 0.469 -0.852 -6.236 2.774 4.706
C9 0.037 0.080 -1.738 -3.148 -0.079 -1.722
C10 0.375 -0.532 -2.915 0.746 -1.146 -2.061
C11 1.765 -0.777 -3.147 -2.573 2.424 4.245
F12 2.177 -1.282 -4.198 1.357 -2.556 -4.989
C13 2.689 -0.393 -2.214 0.498 -0.412 -0.561
C14 2.215 0.237 -1.099 7.748 0.286 3.195
H15 0.373 -1.646 2.610 -0.362 -0.408 -1.156
H16 -0.164 -2.834 1.259 0.379 1.154 0.367
H17 1.087 -1.510 0.942 -1.129 -0.536 0.622
H18 -2.969 -0.621 1.442 1.312 -1.149 1.098
H19 -2.448 -2.303 1.652 0.364 -0.090 0.079
H20 -2.078 -1.142 2.878 0.689 0.630 3.906
H21 -0.430 0.692 2.433 0.052 -0.139 0.845
H22 -2.300 2.045 1.631 1.598 -0.891 -1.311
H23 -2.245 1.191 0.119 0.113 -0.432 -0.500
H24 -0.203 3.222 1.031 -0.053 -1.118 -0.985
H25 -0.556 2.752 -0.720 0.320 -0.598 1.644
H26 1.404 1.392 1.190 -1.808 -0.150 -1.645
H27 -1.044 0.300 -1.613 0.954 -0.191 0.251
H28 -0.360 -0.852 -3.722 0.964 0.539 1.330
H29 3.744 -0.594 -2.350 -0.149 0.052 -0.105
H30 3.006 0.519 -0.240 -1.697 -0.536 -2.094

## CCC(C)(C)COC

Energy above the relaxed shape: 0.458 eV

atom x y z Fx Fy Fz
C1 -0.533 -0.766 2.109 1.272 -1.238 -0.455
C2 0.531 -1.019 0.997 -0.922 -1.889 0.789
C3 0.808 0.082 0.044 -1.798 1.993 -1.042
C4 1.405 1.280 0.740 -2.744 2.230 0.449
C5 1.723 -0.328 -1.049 0.506 -0.955 -1.410
C6 -0.540 0.566 -0.620 0.725 1.450 1.747
O7 -1.213 -0.486 -1.191 0.639 -0.889 -0.182
C8 -2.358 -0.081 -1.829 -2.409 -0.357 0.312
H9 -0.597 -1.661 2.757 -0.032 0.426 -0.381
H10 -1.483 -0.589 1.665 -0.843 0.138 -0.238
H11 -0.260 0.054 2.730 0.142 0.718 0.478
H12 1.469 -1.317 1.467 0.088 -0.016 0.063
H13 0.179 -1.914 0.421 0.331 0.678 0.382
H14 2.295 1.049 1.213 1.917 -0.493 0.900
H15 0.708 1.718 1.533 0.773 -0.841 -0.770
H16 1.552 2.166 0.095 0.164 -0.642 -0.154
H17 2.665 -0.675 -0.630 0.147 -0.210 -0.042
H18 1.972 0.510 -1.724 -0.244 -0.283 0.266
H19 1.268 -1.149 -1.660 0.474 0.634 0.476
H20 -1.160 1.050 0.192 0.315 -0.460 -0.596
H21 -0.356 1.396 -1.340 0.149 -0.554 0.085
H22 -3.112 0.326 -1.079 0.751 -0.232 -0.781
H23 -2.838 -0.973 -2.292 0.442 0.625 0.245
H24 -2.189 0.674 -2.592 0.156 0.166 -0.138

## FC(F)(F)n1ccnn1

Energy above the relaxed shape: 4.612 eV

atom x y z Fx Fy Fz
F1 0.080 -0.069 2.279 0.619 -2.469 0.637
C2 -0.854 -0.299 1.346 1.775 3.506 -0.226
F3 -1.583 0.792 1.561 -2.042 -0.374 -0.629
F4 -1.569 -1.396 1.422 1.097 0.752 0.168
N5 -0.184 -0.049 0.056 -11.922 -4.688 8.117
C6 0.942 0.118 -0.291 13.402 2.852 3.925
C7 0.832 0.352 -1.607 16.044 3.256 -0.719
N8 -0.252 0.067 -1.819 -12.438 -1.161 -16.296
N9 -1.060 -0.175 -1.008 -3.675 -1.149 5.982
H10 1.828 0.192 0.532 -2.337 -0.137 -2.433
H11 1.553 0.613 -2.431 -0.521 -0.390 1.473